Computed positions (Å), a relaxed molecule. Atoms in the order of the SMILES, hydrogens last

C=C(C)C/C(Cc1ccccc1)=N\O

atom x y z
C1 1.743 1.649 -1.604
C2 1.992 0.380 -1.275
C3 2.749 -0.554 -2.169
C4 1.507 -0.200 0.032
C5 0.471 -1.264 -0.206
C6 -0.905 -0.835 -0.633
C7 -1.584 0.010 0.416
C8 -1.876 -0.531 1.668
C9 -2.494 0.239 2.646
C10 -2.824 1.567 2.384
C11 -2.533 2.115 1.142
C12 -1.915 1.340 0.165
N13 0.652 -2.525 -0.100
O14 1.974 -2.841 0.275
H15 2.093 2.064 -2.539
H16 1.194 2.303 -0.939
H17 3.644 -0.922 -1.665
H18 2.146 -1.432 -2.411
H19 3.042 -0.064 -3.095
H20 1.055 0.588 0.635
H21 2.343 -0.628 0.583
H22 -1.489 -1.729 -0.844
H23 -0.818 -0.259 -1.557
H24 -1.613 -1.561 1.874
H25 -2.717 -0.193 3.611
H26 -3.304 2.166 3.145
H27 -2.784 3.145 0.932
H28 -1.686 1.769 -0.803
H29 1.938 -3.798 0.328

Bonds of each atom but hydrogen, with their lengths:
C1: C2 1.334, H15 1.081, H16 1.082
C2: C1 1.334, C3 1.498, C4 1.510
C3: C2 1.498, H17 1.091, H18 1.092, H19 1.088
C4: C2 1.510, C5 1.504, H20 1.090, H21 1.089
C5: C4 1.504, C6 1.503, N13 1.278
C6: C5 1.503, C7 1.508, H22 1.088, H23 1.092
C7: C6 1.508, C8 1.395, C12 1.393
C8: C7 1.395, C9 1.390, H24 1.083
C9: C8 1.390, C10 1.393, H25 1.081
C10: C9 1.393, C11 1.388, H26 1.081
C11: C10 1.388, C12 1.392, H27 1.081
C12: C7 1.393, C11 1.392, H28 1.083
N13: C5 1.278, O14 1.410
O14: N13 1.410, H29 0.959

Angles: C1–C2–C3 123°, C1–C2–C4 121°, C3–C2–C4 116°, C2–C4–C5 111°, C4–C5–C6 118°, C4–C5–N13 126°, C6–C5–N13 116°, C5–C6–C7 112°, C6–C7–C8 120°, C6–C7–C12 121°, C8–C7–C12 119°, C7–C8–C9 121°, C8–C9–C10 120°, C9–C10–C11 120°, C10–C11–C12 120°, C7–C12–C11 121°, C5–N13–O14 112°

C5=N13 E: C6 and O14 on opposite sides